Geometry, calculated (isolated molecules, Å, at the energy minimum)

**CO/C=C\[C@H](O)[S@](C)=O, C5H10O3S**

19
C5H10O3S
C -2.009 1.578 1.550
O -1.066 0.836 0.789
C -0.344 -0.050 1.520
C 0.327 -1.057 0.958
C 0.326 -1.349 -0.493
O 0.363 -2.727 -0.713
S 1.863 -0.701 -1.301
C 1.260 0.966 -1.561
O 1.846 -1.389 -2.625
H -2.447 2.308 0.878
H -2.790 0.924 1.939
H -1.517 2.092 2.377
H -0.319 0.126 2.589
H 0.924 -1.698 1.589
H -0.508 -0.867 -1.013
H 0.641 -2.843 -1.635
H 1.016 1.411 -0.597
H 0.381 0.917 -2.199
H 2.054 1.524 -2.050

Rotational constants (GHz): 2.456, 0.810, 0.674

**CO/C=C/[C@H](O)c1ccccc1, C10H12O2**

24
C10H12O2
C 2.043 -3.261 -0.015
O 2.887 -2.146 0.211
C 2.264 -1.002 0.558
C 0.952 -0.794 0.715
C 0.437 0.555 1.114
O -0.135 0.519 2.419
C -0.616 1.054 0.151
C -0.249 1.334 -1.165
C -1.193 1.774 -2.083
C -2.520 1.936 -1.694
C -2.889 1.660 -0.384
C -1.942 1.222 0.538
H 2.694 -4.087 -0.277
H 1.349 -3.059 -0.833
H 1.477 -3.506 0.885
H 2.981 -0.204 0.702
H 0.217 -1.573 0.571
H 1.273 1.265 1.101
H 0.481 0.040 2.977
H 0.781 1.201 -1.471
H -0.895 1.990 -3.100
H -3.256 2.279 -2.407
H -3.916 1.789 -0.073
H -2.223 1.014 1.558

Rotational constants (GHz): 1.752, 0.483, 0.421